A distorted molecule, computed positions (Å), displacements from the relaxed shape (Å), forces (kcal/mol/Å, ±0.2) and work on the way back, half of force times distance (kcal/mol). Atoms in the order of the SMILES, hydrogens last

## c1cc(C2CC2)[nH]c1C1CC1

atom x y z dx dy dz Fx Fy Fz work
C1 -0.385 1.359 0.712 -0.027 -0.174 -0.027 59.0 427.6 12.9 38.2
C2 -0.301 1.530 -0.696 0.127 -0.012 -0.013 12.3 332.0 51.2 1.5
C3 -0.565 0.504 -1.214 -0.027 0.266 -0.110 -75.3 -437.2 -120.5 50.5
C4 -0.777 -0.269 -2.581 -0.140 0.083 -0.131 113.0 35.4 25.8 8.1
C5 0.336 0.282 -3.690 0.308 -0.063 -0.090 -176.4 -5.8 -93.8 22.8
C6 0.662 -1.001 -3.157 0.067 -0.052 -0.066 32.2 156.5 155.6 8.1
N7 -0.662 -0.516 -0.012 -0.126 0.033 -0.034 9.0 -55.8 0.2 1.5
C8 -0.404 0.256 1.159 0.021 0.032 0.006 -42.8 -273.4 -3.8 4.8
C9 -0.455 -0.240 2.463 -0.062 0.143 -0.031 -36.9 -105.5 106.4 8.0
C10 0.916 -1.058 3.251 0.019 -0.074 0.244 80.9 256.1 -251.3 39.4
C11 0.380 0.331 3.502 0.004 0.032 -0.085 -52.6 -59.9 110.0 5.7
H12 -0.278 2.395 1.496 -0.001 0.008 0.107 -7.0 -70.7 -56.5 3.3
H13 -0.516 2.476 -1.419 -0.105 0.073 -0.090 25.8 -38.7 55.7 5.3
H14 -1.624 -0.946 -2.697 -0.054 -0.094 -0.017 3.4 18.9 -10.1 0.9
H15 0.690 1.260 -3.505 0.115 0.012 -0.129 17.0 9.3 8.8 -0.5
H16 -0.457 0.251 -4.699 0.022 -0.086 -0.147 70.4 6.5 53.2 3.4
H17 0.523 -1.770 -3.705 0.050 0.063 -0.007 -11.5 -123.2 -76.9 3.9
H18 1.542 -0.786 -2.450 0.031 0.113 0.072 -31.9 -37.3 -20.8 3.4
H19 -0.606 -1.605 0.133 -0.051 -0.053 0.116 0.7 68.6 -31.3 3.7
H20 -1.371 -0.860 2.926 -0.073 0.031 0.122 40.5 39.8 -40.8 3.4
H21 1.773 -0.884 2.118 0.018 0.038 -0.236 -51.8 -32.1 90.1 11.7
H22 0.735 -1.866 3.658 -0.100 0.011 0.049 -37.1 -173.3 92.9 -3.2
H23 0.805 1.221 3.205 -0.091 0.013 -0.122 38.5 34.4 2.0 1.7
H24 -0.097 0.237 4.603 -0.057 -0.039 0.021 20.9 27.8 -58.8 1.8

Sum of the work: 227.3 kcal/mol. Energy above the relaxed shape: 243.2 kcal/mol